## Enthalpies of isomers (calculated, isolated molecules, 298.15 K)

### C9H7NO2 (±2 kJ/mol)

isomer: enthalpy above the lowest of these (kJ/mol)
O=C(O)c1ccc2cc[nH]c2c1: 0.0
N#Cc1ccc(COC=O)cc1: 105.6
Oc1coc(-c2ccccc2)n1: 109.9
c1ccc(Oc2cnco2)cc1: 185.0
C#Cc1cccc(C(=O)OC)n1: 254.4
C#Cc1ccc([N+](=O)[O-])cc1C: 483.5
O=[N+]([O-])c1ccc(C2C=C2)cc1: 587.2
O=[N+]([O-])C1=C[C@@H]1c1ccccc1: 615.1

### C14H19F3N2OS (±1.3 kJ/mol)

CC(C)(C)[C@@H]1c2cc(CN)cnc2C[C@]1(S)OC(F)(F)F: 0.0
CC(C)(C)[C@@H]1c2cc(CN)cnc2C[C@@]1(S)OC(F)(F)F: 7.4

### C4H7F2NO (±1.5 kJ/mol)

CNC(=O)CC(F)F: 0.0
CN(C=O)CC(F)F: 37.4
CC/C(=N\O)C(F)F: 189.1
FC(F)N1CCCO1: 217.3

### C13H26OSi (±1 kJ/mol)

C[C@@H]1CO[C@@H]2CCC[C@H]([Si](C)(C)C)C[C@@H]12: 0.0
C[C@@H]1CO[C@@H]2CCC[C@@H]([Si](C)(C)C)C[C@@H]12: 2.8
C[C@@H]1CO[C@@H]2CCC[C@H]([Si](C)(C)C)C[C@H]12: 7.9
C[C@@H]1CO[C@@H]2CCC[C@@H]([Si](C)(C)C)C[C@H]12: 12.9

### C6H13NO4S (±0.9 kJ/mol)

CC(=O)NC[C@@H](O)[C@@H](O)[S@](C)=O: 0.0
CC(=O)NC[C@@H](O)[C@@H](O)[S@@](C)=O: 1.9
CC(=O)NC[C@@H](O)[C@H](O)[S@](C)=O: 3.2
CC(=O)NC[C@@H](O)[C@H](O)[S@@](C)=O: 7.6

### C4H3ClN2 (±1.4 kJ/mol)

Clc1ncccn1: 0.0
Clc1cccnn1: 94.4
N#C/C=C\C=N\Cl: 175.1

### C10H8BrF3O (±1 kJ/mol)

FC(F)(F)c1ccc(/C=C\OCBr)cc1: 0.0
FC(F)(F)c1ccc(/C=C/OCBr)cc1: 0.6

### C13H18N4O2 (±1.2 kJ/mol)

C[C@@]1(CC(=O)c2ccnc(/C=N\O)n2)CCC[C@@H]1N: 0.0
C[C@@]1(CC(=O)c2ccnc(/C=N\O)n2)CCC[C@H]1N: 1.6
C[C@@]1(CC(=O)c2ccnc(/C=N/O)n2)CCC[C@H]1N: 3.3
C[C@@]1(CC(=O)c2ccnc(/C=N/O)n2)CCC[C@@H]1N: 10.0